Calculated enthalpies of isomers (isolated molecules, 298.15 K):

**C11H23N3O2S (±1.1 kJ/mol)**

isomer,relative enthalpy (kJ/mol)
CO[C@@]1(NCN)CSC[C@@H](N)C[C@@H]2COC[C@H]21,0.0
CO[C@@]1(NCN)CSC[C@@H](N)C[C@@H]2COC[C@@H]21,9.2
CO[C@@]1(NCN)CSC[C@H](N)C[C@@H]2COC[C@@H]21,13.6
CO[C@@]1(NCN)CSC[C@@H](N)C[C@H]2COC[C@H]21,17.7

**C8H10N4O3S (±3 kJ/mol)**

isomer,relative enthalpy (kJ/mol)
Cc1nc(O)[nH]c1S(=O)(=O)Nc1ccc[nH]1,0.0
NS(=O)(=O)c1cc(CCO)c2n[nH]nc2c1,79.9
COc1nc(OC)c(N(C)c2ncsn2)o1,126.9
Cc1c[nH]cc1Oc1[nH]nnc1S(C)(=O)=O,208.1
CC#CCSc1nc(NO)n(C(=O)OC)n1,313.5

**C8H16O4 (±2 kJ/mol)**

isomer,relative enthalpy (kJ/mol)
CC(=O)O[C@@H](O)[C@H](O)CC(C)C,0.0
CC(C)(C)COC(=O)OCCO,24.2
CC(C)(C)COC(=O)[C@@H](O)CO,25.0
COC(CC(=O)O)(OC)C(C)C,65.8
O=C(CCCO)C[C@@H](O)CCO,87.1

**C6H7NO2 (±0.8 kJ/mol)**

isomer,relative enthalpy (kJ/mol)
C#C[C@@H]1N[C@H]1C(=O)OC,0.0
C#C[C@@H]1N[C@@H]1C(=O)OC,2.9

**C9H10O4 (±1 kJ/mol)**

isomer,relative enthalpy (kJ/mol)
C#CC/C(O)=C/C(=O)CC(=O)OC,0.0
C#CC/C(O)=C\C(=O)CC(=O)OC,33.2

**C12H15O2P (±1 kJ/mol)**

isomer,relative enthalpy (kJ/mol)
CP(C)COC(=O)/C=C/c1ccccc1,0.0
CP(C)COC(=O)/C=C\c1ccccc1,18.5

**C8H8N2O2 (±0.9 kJ/mol)**

isomer,relative enthalpy (kJ/mol)
NC(=O)/N=C/C=C/c1ccco1,0.0
NC(=O)/N=C/C=C\c1ccco1,10.7
NC(=O)/N=C\C=C\c1ccco1,14.8
NC(=O)/N=C\C=C/c1ccco1,25.7

**C12H17N3OS (±1.1 kJ/mol)**

isomer,relative enthalpy (kJ/mol)
CC(=O)N[C@@H]1CCC[C@H](/N=C/c2cccs2)N1,0.0
CC(=O)N[C@@H]1CCC[C@@H](/N=C/c2cccs2)N1,17.3
CC(=O)N[C@@H]1CCC[C@H](/N=C\c2cccs2)N1,32.2
CC(=O)N[C@@H]1CCC[C@@H](/N=C\c2cccs2)N1,34.0